# Computed electron affinities of radicals (isolated molecules, 298.15 K, ±2 kJ/mol)

{"radical": "C=CCN(C)C(=O)[CH]Br", "anion": "C=CCN(C)C(=O)[CH-]Br", "electron_affinity_kj_per_mol": 189}
{"radical": "O=C1[CH]C(O)CCN1Cl", "anion": "O=C1[CH-]C(O)CCN1Cl", "electron_affinity_kj_per_mol": 226}
{"radical": "[O]C1CCN(Cl)C(=O)C1", "anion": "O=C1CC([O-])CCN1Cl", "electron_affinity_kj_per_mol": 260}